Computed torsional energies (gas phase, the rest relaxed at each angle, atoms numbered as in the SMILES, hydrogens last, machine-learned potential, ±0.004 eV)

NCC(=O)Br:

N1-C2-C3-O4 angle (degrees): energy (eV)
0: 0.000
30: 0.051
60: 0.126
90: 0.091
120: 0.060
150: 0.067
180: 0.078
210: 0.067
240: 0.060
270: 0.091
300: 0.126
330: 0.051

CNC(=O)CBr:

C1-N2-C3-O4 angle (degrees): energy (eV)
0: 0.000
30: 0.090
60: 0.382
90: 0.701
120: 0.415
150: 0.229
180: 0.194
210: 0.229
240: 0.415
270: 0.701
300: 0.382
330: 0.090

CC(=O)c1cc[nH]n1:

C1-C2-C4-C5 angle (degrees): energy (eV)
0: 0.179
30: 0.214
60: 0.298
90: 0.335
120: 0.203
150: 0.054
180: 0.000
210: 0.054
240: 0.203
270: 0.335
300: 0.298
330: 0.214

N=CC(F)(F)F:

N1-C2-C3-F4 angle (degrees): energy (eV)
0: 0.000
30: 0.023
60: 0.048
90: 0.024
120: 0.000
150: 0.022
180: 0.048
210: 0.022
240: 0.000
270: 0.024
300: 0.048
330: 0.023

C/N=C/C[C@@H]1CO1:

N2-C3-C4-C5 angle (degrees): energy (eV)
0: 0.040
30: 0.047
60: 0.056
90: 0.023
120: 0.000
150: 0.030
180: 0.074
210: 0.057
240: 0.048
270: 0.104
300: 0.167
330: 0.106

FC(F)(F)c1cccc(CCl)c1:

F1-C2-C5-C6 angle (degrees): energy (eV)
0: 0.001
30: 0.000
60: 0.000
90: 0.000
120: 0.001
150: 0.000
180: 0.001
210: 0.000
240: 0.001
270: 0.000
300: 0.000
330: 0.000